Deprotonation enthalpies (calculated, gas phase, 298.15 K, ±2 kJ/mol):

NC1CCOC1=O:

ion formed	atom	deprotonation enthalpy (kJ/mol)
N[C-]1CCOC1=O	C	1544
[NH-]C1CCOC1=O	N	1589

CC(=O)OC(CO)C[Si](C)(C)C:

ion formed	atom	deprotonation enthalpy (kJ/mol)
[CH2-]C(=O)OC(CO)C[Si](C)(C)C	C	1494
CC(=O)OC(C[O-])C[Si](C)(C)C	O	1532

NC(=O)CCc1cccc(S)c1:

ion formed	atom	deprotonation enthalpy (kJ/mol)
NC(=O)CCc1cccc([S-])c1	S	1395
[NH-]C(=O)CCc1cccc(S)c1	N	1484
NC(=O)[CH-]Cc1cccc(S)c1	C	1534

C#CCC(CO)C(=O)NCC(C)=O:

ion formed	atom	deprotonation enthalpy (kJ/mol)
C#CCC(CO)C(=O)[N-]CC(C)=O	N	1447
C#CCC(CO)C(=O)N[CH-]C(C)=O	C	1449
C#CCC(CO)C(=O)NCC([CH2-])=O	C	1459
[C-]#CCC(CO)C(=O)NCC(C)=O	C	1501
C#CC[C-](CO)C(=O)NCC(C)=O	C	1520